Bond strengths (calculated, gas phase, 298.15 K, some bonds left out, ±0.6 kcal/mol):

CC(C)C(=CCl)C1CC1

bond: radicals formed; bond dissociation enthalpy (kcal/mol)
C-C: [CH3] (methyl radical) + C[CH]C(=CCl)C1CC1; 73.9
C-H: C[C](C)C(=CCl)C1CC1 + [H] (hydrogen atom); 85.1
C-H: CC(C)C(=CCl)[C]1CC1 + [H] (hydrogen atom); 94.1
C-C: C[CH]C (isopropyl radical) + ClC=[C]C1CC1; 94.7
C-Cl: [CH]=C(C(C)C)C1CC1 + [Cl] (chlorine atom); 95.6
C-H: [CH2]C(C)C(=CCl)C1CC1 + [H] (hydrogen atom); 101.6
C-C: CC(C)[C]=CCl + [CH]1CC1; 107.2
C-H: CC(C)C(=[C]Cl)C1CC1 + [H] (hydrogen atom); 108.6
C-H: CC(C)C(=CCl)C1[CH]C1 + [H] (hydrogen atom); 109.2

CC(=O)C1CCCC(C(C)C)N1

C-C: C[C]=O (acetyl radical) + CC(C)C1CCC[CH]N1; 76.4
C-C: CC(=O)C1CCC[CH]N1 + C[CH]C (isopropyl radical); 80.5
C-C: [CH3] (methyl radical) + CC(C)C1CCCC([C]=O)N1; 83.6
C-C: C[CH]C1CCCC(C(C)=O)N1 + [CH3] (methyl radical); 87.8
C-H: CC(=O)C1CCC[C](C(C)C)N1 + [H] (hydrogen atom); 91.0
N-H: CC(=O)C1CCCC(C(C)C)[N]1 + [H] (hydrogen atom); 94.2
C-H: [CH2]C(=O)C1CCCC(C(C)C)N1 + [H] (hydrogen atom); 96.4
C-H: C[C](C)C1CCCC(C(C)=O)N1 + [H] (hydrogen atom); 97.0
C-H: CC(=O)C1C[CH]CC(C(C)C)N1 + [H] (hydrogen atom); 98.7
C-H: CC(=O)C1CC[CH]C(C(C)C)N1 + [H] (hydrogen atom); 100.2
C-H: CC(=O)C1[CH]CCC(C(C)C)N1 + [H] (hydrogen atom); 100.4
C-H: [CH2]C(C)C1CCCC(C(C)=O)N1 + [H] (hydrogen atom); 102.1

CC(=O)NCC(=O)NCC(C)(C)C

C-C: [CH2]NC(=O)CNC(C)=O + C[C](C)C (tert-butyl radical); 81.6
C-C: [CH2]NC(C)=O + CC(C)(C)CN[C]=O; 84.0
C-H: CC(=O)N[CH]C(=O)NCC(C)(C)C + [H] (hydrogen atom); 85.8
C-C: C[C](C)CNC(=O)CNC(C)=O + [CH3] (methyl radical); 88.8
C-C: [CH3] (methyl radical) + CC(C)(C)CNC(=O)CN[C]=O; 90.8
C-H: CC(=O)NCC(=O)N[CH]C(C)(C)C + [H] (hydrogen atom); 94.1
C-N: CC([NH])=O + [CH2]C(=O)NCC(C)(C)C; 95.0
C-N: C[C]=O (acetyl radical) + CC(C)(C)CNC(=O)C[NH]; 96.6
C-H: [CH2]C(=O)NCC(=O)NCC(C)(C)C + [H] (hydrogen atom); 98.5
C-N: CC(=O)NCC([NH])=O + [CH2]C(C)(C)C; 100.1
C-N: CC(=O)NC[C]=O + CC(C)(C)C[NH]; 100.8
C-H: [CH2]C(C)(C)CNC(=O)CNC(C)=O + [H] (hydrogen atom); 102.7
N-H: CC(=O)[N]CC(=O)NCC(C)(C)C + [H] (hydrogen atom); 108.6
N-H: CC(=O)NCC(=O)[N]CC(C)(C)C + [H] (hydrogen atom); 109.0

COc1cccc2ccc(S(C)(=O)=O)cc12

C-O: [CH3] (methyl radical) + CS(=O)(=O)c1ccc2cccc([O])c2c1; 61.2
C-S: COc1cccc2ccc([S](=O)=O)cc12 + [CH3] (methyl radical); 71.6
C-S: COc1cccc2cc[c]cc12 + C[S](=O)=O; 83.7
C-H: [CH2]Oc1cccc2ccc(S(C)(=O)=O)cc12 + [H] (hydrogen atom); 98.3
C-O: C[O] (methoxy radical) + CS(=O)(=O)c1ccc2ccc[c]c2c1; 103.4
C-H: [CH2]S(=O)(=O)c1ccc2cccc(OC)c2c1 + [H] (hydrogen atom); 104.2
C-H: COc1c[c]cc2ccc(S(C)(=O)=O)cc12 + [H] (hydrogen atom); 112.6
C-H: COc1[c]ccc2ccc(S(C)(=O)=O)cc12 + [H] (hydrogen atom); 113.1
C-H: COc1cccc2[c]cc(S(C)(=O)=O)cc12 + [H] (hydrogen atom); 113.5
C-H: COc1cc[c]c2ccc(S(C)(=O)=O)cc12 + [H] (hydrogen atom); 114.3
C-H: COc1cccc2c[c]c(S(C)(=O)=O)cc12 + [H] (hydrogen atom); 114.4
C-H: COc1cccc2ccc(S(C)(=O)=O)[c]c12 + [H] (hydrogen atom); 115.5

C=CCCC(C)ON=O

N-O: C=CCCC(C)[O] + [N]=O; 42.6
C-O: C=CCC[CH]C + [O]N=O; 62.1
C-C: [CH2]C=C (allyl radical) + [CH2]C(C)ON=O; 76.5
C-H: C=C[CH]CC(C)ON=O + [H] (hydrogen atom); 86.0
C-C: C=CCC[CH]ON=O + [CH3] (methyl radical); 89.0
C-H: C=CCC[C](C)ON=O + [H] (hydrogen atom); 97.8
C-H: C=CC[CH]C(C)ON=O + [H] (hydrogen atom); 100.2
C-C: [CH]=C (vinyl radical) + [CH2]CC(C)ON=O; 101.0
C-H: [CH2]C(CCC=C)ON=O + [H] (hydrogen atom); 103.0
C-H: C=[C]CCC(C)ON=O + [H] (hydrogen atom); 107.7
C-H: [CH]=CCCC(C)ON=O + [H] (hydrogen atom); 111.4

CN(C)CC=Cc1cccc(-c2ccccc2)c1

C-N: C[N]C + [CH2]C=Cc1cccc(-c2ccccc2)c1; 60.9
C-H: CN(C)[CH]C=Cc1cccc(-c2ccccc2)c1 + [H] (hydrogen atom); 78.0
C-N: [CH3] (methyl radical) + C[N]CC=Cc1cccc(-c2ccccc2)c1; 80.3
C-C: [CH2]N(C)C + [CH]=Cc1cccc(-c2ccccc2)c1; 94.3
C-H: [CH2]N(C)CC=Cc1cccc(-c2ccccc2)c1 + [H] (hydrogen atom); 94.9
C-H: CN(C)CC=[C]c1cccc(-c2ccccc2)c1 + [H] (hydrogen atom); 104.3
C-H: CN(C)C[C]=Cc1cccc(-c2ccccc2)c1 + [H] (hydrogen atom); 109.4
C-H: CN(C)CC=Cc1[c]ccc(-c2ccccc2)c1 + [H] (hydrogen atom); 112.4
C-H: CN(C)CC=Cc1cccc(-c2[c]cccc2)c1 + [H] (hydrogen atom); 112.4
C-H: CN(C)CC=Cc1c[c]cc(-c2ccccc2)c1 + [H] (hydrogen atom); 112.5
C-H: CN(C)CC=Cc1cccc(-c2c[c]ccc2)c1 + [H] (hydrogen atom); 112.5
C-H: CN(C)CC=Cc1[c]c(-c2ccccc2)ccc1 + [H] (hydrogen atom); 112.8
C-H: CN(C)CC=Cc1cc[c]c(-c2ccccc2)c1 + [H] (hydrogen atom); 112.9
C-H: CN(C)CC=Cc1cccc(-c2cc[c]cc2)c1 + [H] (hydrogen atom); 112.9
C-C: [CH]=CCN(C)C + [c]1cccc(-c2ccccc2)c1; 117.0
C-C: CN(C)CC=Cc1c[c]ccc1 + [c]1ccccc1 (phenyl radical); 117.9